Distorted molecules, computed positions (pm) and forces (nN, ±0.014). Atoms in the order of the SMILES, hydrogens last

C=C(CO/C=C\C(C)=O)SC:

Energy above the relaxed shape: 38 zJ

atom x y z Fx Fy Fz
C1 78.3 63.1 -309.9 0.374 0.125 1.409
C2 91.9 53.9 -174.8 0.233 -0.496 -2.878
C3 16.2 142.1 -82.7 -1.203 1.199 -1.465
O4 -54.2 70.3 15.0 0.013 -0.256 0.983
C5 -158.3 0.0 -33.5 -0.257 1.001 -0.975
C6 -226.7 -89.8 35.3 -0.103 -1.147 3.351
C7 -201.8 -137.0 179.6 -1.192 -0.720 -2.253
C8 -76.7 -92.3 251.8 -0.851 0.497 -0.654
O9 -281.8 -217.6 226.6 1.296 1.365 -0.194
S10 193.3 -72.7 -107.6 0.196 0.108 0.307
C11 261.8 8.8 40.0 -1.680 1.747 -1.278
H12 9.5 133.5 -354.9 -0.165 -0.030 0.284
H13 138.7 5.5 -378.9 -0.022 -0.122 0.351
H14 -55.0 206.5 -140.8 0.944 -0.752 0.531
H15 84.1 206.9 -31.4 0.462 0.616 0.773
H16 -190.8 29.0 -133.5 0.237 -0.227 0.144
H17 -315.0 -131.7 -8.8 -0.222 -0.255 -0.275
H18 -77.0 18.3 261.3 0.016 -1.156 0.300
H19 7.6 -117.1 186.3 -0.028 -0.075 0.521
H20 -75.7 -146.0 346.5 0.473 0.453 -0.024
H21 325.0 -61.9 84.1 1.253 -1.836 1.203
H22 325.1 93.7 11.0 -0.730 -0.118 0.259
H23 179.1 34.9 108.3 0.955 0.081 -0.419

COC(=O)[C@@H]1CO[C@@H](C(=O)OO)C1:

Energy above the relaxed shape: 69 zJ

atom x y z Fx Fy Fz
C1 -144.1 71.5 367.1 -1.751 -1.817 0.671
O2 -157.9 2.3 242.3 1.294 1.020 0.107
C3 -88.4 63.9 146.0 -0.672 1.078 -2.607
O4 -27.8 169.0 154.4 -0.586 -1.534 1.183
C5 -106.0 -8.1 13.5 0.477 -2.119 0.690
C6 -21.3 -141.0 16.6 -1.795 2.414 2.455
O7 108.6 -93.8 5.5 1.863 0.558 -1.658
C8 109.7 10.6 -93.8 -0.999 -1.488 0.600
C9 153.3 -42.1 -230.6 0.097 2.122 4.617
O10 118.2 -142.9 -279.6 -1.698 -3.817 -2.229
O11 241.1 40.2 -281.7 1.488 0.261 -3.189
O12 277.6 -10.1 -417.3 -0.919 -0.859 0.783
C13 -36.5 61.4 -98.6 0.913 2.652 -2.313
H14 -41.8 79.3 394.6 1.301 0.163 0.313
H15 -188.9 168.2 359.8 -0.323 0.949 0.015
H16 -198.7 8.3 437.7 0.275 0.487 -0.048
H17 -211.6 -28.4 -7.0 0.273 0.156 0.318
H18 -29.7 -189.5 112.8 -0.063 -0.476 0.229
H19 -52.0 -205.3 -61.0 -0.324 -1.346 -1.775
H20 180.4 83.5 -60.4 0.462 0.817 0.335
H21 223.9 -96.3 -420.7 1.100 2.032 0.563
H22 -81.4 34.1 -196.0 0.171 0.205 0.870
H23 -32.6 172.7 -91.2 -0.586 -1.454 0.069